Geometry, calculated (isolated molecules, Å, at the energy minimum)

25
C12H7N3O3
N 0.6629 -3.0059 0.4558
O 0.2274 -2.0032 -3.3171
C 0.5201 -0.7145 1.2506
H 0.6809 -2.4896 2.4373
C 0.3115 0.1421 2.4319
C 0.1783 0.3142 -2.8571
N 0.5274 -2.6050 -0.7759
C -2.8623 0.8574 0.9833
H -3.6842 0.8803 0.3114
H -0.9285 1.4011 3.5564
N 0.8076 2.2029 0.2866
C 0.2841 -0.9899 -2.4490
O 1.7105 2.0449 1.0989
C 0.5121 -0.2615 -0.0879
H 1.0942 0.1714 3.1774
H 0.0413 0.5436 -3.9026
O 0.1923 3.2441 0.1149
C -1.9246 0.8368 1.7440
C -0.8243 0.8238 2.6479
H 0.3182 -2.8152 -2.7897
H 0.2752 2.3760 -2.2166
C 0.6372 -2.0796 1.4381
C 0.4531 -1.2870 -1.0587
C 0.4899 1.0708 -0.5755
C 0.2998 1.3422 -1.9043
SMILES: C#C/C=C\c1cnnc2c(O)ccc([N+](=O)[O-])c12